Tautomers (calculated, gas phase, 298.15 K, ±0.3 kcal/mol):

tautomer A: tautomer B | ΔH (A to B) (kcal/mol) | ΔG (A to B) (kcal/mol)
NCC=CCC=O: NCC=CC=CO | 3.9 | 4.2